Calculated conformers of C=C(C)c1cc(C(=C)C)[nH]n1 (gas phase, atoms numbered as in the SMILES, hydrogens last, ±0.1 kcal/mol)

{"conformer": "1", "shape": "C1-C2-C4-C5 5°; C5-C6-C7-C8 -175°", "delta_e_kcal_per_mol": 0.00}
{"conformer": "2", "shape": "C1-C2-C4-C5 180°; C5-C6-C7-C8 0°", "delta_e_kcal_per_mol": 1.43}